A distorted molecule: calculated positions (Å), displacements from the relaxed shape (Å), forces (eV/Å, ±0.009) and work on the way back, half of force times distance (eV); atoms in the order of the SMILES, hydrogens last

C/N=C\c1ccco1

atom,x (Å),y (Å),z (Å),dx (Å),dy (Å),dz (Å),Fx (eV/Å),Fy (eV/Å),Fz (eV/Å),work (eV)
C1,0.658,2.003,1.159,0.018,-0.031,0.008,2.135,0.533,3.173,-0.024
N2,1.838,1.178,0.920,0.067,0.020,0.014,-0.505,-0.813,-0.786,0.031
C3,1.587,0.072,0.294,0.018,0.020,-0.009,2.624,-0.255,0.718,-0.018
C4,0.413,-0.497,-0.187,0.084,0.015,0.021,-7.007,-1.071,-1.830,0.322
C5,-1.032,-0.125,-0.343,-0.038,0.039,-0.082,3.543,-4.090,-0.644,0.121
C6,-1.735,-1.312,-1.020,-0.065,-0.080,-0.099,4.150,3.115,2.135,0.365
C7,-0.705,-2.194,-1.241,0.013,-0.045,-0.017,-0.371,4.978,2.950,0.139
O8,0.513,-1.797,-0.722,0.015,-0.062,0.081,-0.692,0.761,-0.622,0.054
H9,1.040,2.994,1.614,0.052,0.071,-0.053,-0.934,-1.777,-0.106,0.085
H10,-0.037,1.394,1.784,0.077,-0.150,0.012,0.261,0.980,-0.146,0.064
H11,0.215,2.294,0.290,0.049,-0.044,0.076,-1.489,0.502,-2.640,0.148
H12,2.406,-0.661,0.105,-0.028,-0.076,-0.027,-0.107,0.901,0.320,0.037
H13,-1.401,0.716,0.143,0.035,-0.019,0.020,-0.942,1.215,0.255,0.025
H14,-2.769,-1.249,-1.178,-0.049,0.056,-0.039,-0.960,-0.625,-0.593,-0.018
H15,-0.747,-3.035,-1.736,-0.002,0.069,-0.021,0.294,-4.355,-2.185,0.128

Sum of the work: 1.459 eV. Energy above the relaxed shape: 1.502 eV